## Computed bonds broken and formed (gas phase, 298.15 K, bond dissociation enthalpies in kJ/mol, machine-learned potential, ±2 kJ/mol)

CC(=O)CCCCO + OO -> CC(=O)O + OCCCCO; broken C-C in CC(=O)CCCCO 360, O-O in OO 210; formed C-O in CC(=O)O 457, C-O in OCCCCO 402; ΔH 570 - 859 = -289 kJ/mol